Computed conformers of OCc1cc(N[C@H]2C[C@H]3SCC[C@H]3N2)ccn1 (gas phase, atoms numbered as in the SMILES, hydrogens last, machine-learned potential, ±0.1 kcal/mol):

{"conformer": "1", "shape": "H18-O1-C2-C3 -2°; O1-C2-C3-C4 -178°; C4-C5-N6-C7 -16°; C5-N6-C7-C8 -176°; hydrogen bond O1-H···N17 1.96 Å", "relative_energy_kcal_per_mol": 0.00}
{"conformer": "2", "shape": "H18-O1-C2-C3 -2°; O1-C2-C3-C4 -179°; C4-C5-N6-C7 -15°; C5-N6-C7-C8 -176°; hydrogen bond O1-H···N17 1.96 Å", "relative_energy_kcal_per_mol": 2.23}
{"conformer": "3", "shape": "H18-O1-C2-C3 -1°; O1-C2-C3-C4 -179°; C4-C5-N6-C7 21°; C5-N6-C7-C8 159°; hydrogen bond O1-H···N17 1.96 Å", "relative_energy_kcal_per_mol": 3.11}
{"conformer": "4", "shape": "H18-O1-C2-C3 -4°; O1-C2-C3-C4 -176°; C4-C5-N6-C7 177°; C5-N6-C7-C8 170°; hydrogen bond O1-H···N17 1.96 Å", "relative_energy_kcal_per_mol": 3.87}
{"conformer": "5", "shape": "H18-O1-C2-C3 0°; O1-C2-C3-C4 179°; C4-C5-N6-C7 -20°; C5-N6-C7-C8 173°; hydrogen bond O1-H···N17 1.96 Å", "relative_energy_kcal_per_mol": 4.12}